Calculated enthalpies of isomers (gas phase, 298.15 K, from a machine-learned potential, ±0.2 kcal/mol):

**C10H14N2O2**

isomer,relative enthalpy (kcal/mol)
CC(=O)[C@@H]1CC[C@H](C#N)C[C@H]1C(N)=O,0.0
CC(=O)[C@@H]1CC[C@@H](C#N)C[C@H]1C(N)=O,0.5
CC(=O)[C@@H]1CC[C@@H](C#N)C[C@@H]1C(N)=O,1.6
CC(=O)[C@@H]1CC[C@H](C#N)C[C@@H]1C(N)=O,2.8

**C12H17N5OS**

isomer,relative enthalpy (kcal/mol)
O=C(Nc1ccncn1)N[C@@H]1N[C@@H]2CCC[C@H]2CS1,0.0
O=C(Nc1ccncn1)N[C@@H]1N[C@@H]2CCC[C@@H]2CS1,0.1
O=C(Nc1ccncn1)N[C@@H]1N[C@H]2CCC[C@H]2CS1,1.0
O=C(Nc1ccncn1)N[C@@H]1N[C@H]2CCC[C@@H]2CS1,1.3

**C4H4BrN**

isomer,relative enthalpy (kcal/mol)
C#C[C@@H]1C[N@@]1Br,0.0
C#C[C@@H]1C[N@]1Br,1.0